Conformers (computed, isolated molecules, atoms numbered as in the SMILES, hydrogens last, ±0.1 kcal/mol)

**C=Cc1ccc(S(=O)(=O)N[C@]23CC[C@H]2OC3)nc1**

conformer: shape, relative energy (kcal/mol)
- 1: C1-C2-C3-C4 -2°; C5-C6-S7-O8 -102°; C6-S7-N10-C11 -66°; S7-N10-C11-C12 143°, 0.00
- 2: C1-C2-C3-C4 161°; C5-C6-S7-O8 -105°; C6-S7-N10-C11 -65°; S7-N10-C11-C12 144°, 0.33
- 3: C1-C2-C3-C4 6°; C5-C6-S7-O8 -121°; C6-S7-N10-C11 -56°; S7-N10-C11-C12 -62°, 0.95
- 4: C1-C2-C3-C4 5°; C5-C6-S7-O8 -11°; C6-S7-N10-C11 -64°; S7-N10-C11-C12 -54°, 1.45
- 5: C1-C2-C3-C4 -166°; C5-C6-S7-O8 25°; C6-S7-N10-C11 -80°; S7-N10-C11-C12 47°, 1.60

**C=Cc1ccc(S(=O)(=O)N[C@]23CC[C@@H]2OC3)nc1**

- 1: C1-C2-C3-C4 166°; C5-C6-S7-O8 12°; C6-S7-N10-C11 -62°; S7-N10-C11-C12 -82°, 0.00
- 2: C1-C2-C3-C4 -166°; C5-C6-S7-O8 12°; C6-S7-N10-C11 -64°; S7-N10-C11-C12 -82°, 0.05
- 3: C1-C2-C3-C4 -164°; C5-C6-S7-O8 131°; C6-S7-N10-C11 -61°; S7-N10-C11-C12 -81°, 0.66
- 4: C1-C2-C3-C4 0°; C5-C6-S7-O8 8°; C6-S7-N10-C11 120°; S7-N10-C11-C12 -86°, 0.96
- 5: C1-C2-C3-C4 -163°; C5-C6-S7-O8 9°; C6-S7-N10-C11 121°; S7-N10-C11-C12 -87°, 1.27

**C=Cc1ccc(S(=O)(=O)N[C@]23CCCC[C@H]2N3)[nH]1**

- 1: C1-C2-C3-C4 -178°; C5-C6-S7-O8 -159°; C6-S7-N10-C11 -49°; S7-N10-C11-C12 95°, 0.00
- 2: C1-C2-C3-C4 -180°; C5-C6-S7-O8 -26°; C6-S7-N10-C11 -52°; S7-N10-C11-C12 90°, 0.46
- 3: C1-C2-C3-C4 180°; C5-C6-S7-O8 10°; C6-S7-N10-C11 84°; S7-N10-C11-C12 75°, 1.34
- 4: C1-C2-C3-C4 179°; C5-C6-S7-O8 147°; C6-S7-N10-C11 87°; S7-N10-C11-C12 75°, 1.35
- 5: C1-C2-C3-C4 -5°; C5-C6-S7-O8 34°; C6-S7-N10-C11 -62°; S7-N10-C11-C12 -74°, 2.27

**C=Cc1ccc(S(=O)(=O)N[C@]23CCCC[C@@H]2N3)[nH]1**

- 1: C1-C2-C3-C4 179°; C5-C6-S7-O8 -178°; C6-S7-N10-C11 -39°; S7-N10-C11-C12 -67°; N10 on C11 axial; N17 on C11 equatorial; N17 on C16 equatorial, 0.00
- 2: C1-C2-C3-C4 1°; C5-C6-S7-O8 -27°; C6-S7-N10-C11 -44°; S7-N10-C11-C12 -74°; N10 on C11 axial; N17 on C11 equatorial; N17 on C16 equatorial, 0.24
- 3: C1-C2-C3-C4 2°; C5-C6-S7-O8 168°; C6-S7-N10-C11 -46°; S7-N10-C11-C12 -76°; N10 on C11 axial; N17 on C11 equatorial; N17 on C16 equatorial, 0.79
- 4: C1-C2-C3-C4 -177°; C5-C6-S7-O8 -46°; C6-S7-N10-C11 96°; S7-N10-C11-C12 -69°; N10 on C11 axial; N17 on C11 equatorial; N17 on C16 equatorial, 1.36
- 5: C1-C2-C3-C4 0°; C5-C6-S7-O8 -49°; C6-S7-N10-C11 95°; S7-N10-C11-C12 -70°; N10 on C11 axial; N17 on C11 equatorial; N17 on C16 equatorial, 2.12

**C=Cc1ccc(S(=O)(=O)Nc2cocc2OCC)c(N)c1**

- 1: C1-C2-C3-C4 -162°; C5-C6-S7-O8 -15°; C6-S7-N10-C11 -59°; S7-N10-C11-C12 -78°; C14-C15-O16-C17 7°; hydrogen bond N20-H···O9 2.01 Å, 0.00
- 2: C1-C2-C3-C4 -1°; C5-C6-S7-O8 -17°; C6-S7-N10-C11 -58°; S7-N10-C11-C12 -78°; C14-C15-O16-C17 10°; hydrogen bond N20-H···O9 2.01 Å, 0.06
- 3: C1-C2-C3-C4 12°; C5-C6-S7-O8 157°; C6-S7-N10-C11 -55°; S7-N10-C11-C12 -83°; C14-C15-O16-C17 6°; hydrogen bond N20-H···O8 1.99 Å, 0.75
- 4: C1-C2-C3-C4 177°; C5-C6-S7-O8 -14°; C6-S7-N10-C11 -61°; S7-N10-C11-C12 -82°; C14-C15-O16-C17 7°; hydrogen bond N20-H···O9 2.02 Å, 1.71

**C=Cc1ccc(S)c(C[C@](C=C)(C(=O)OC)C(C)C)c1NN**

- 1: C1-C2-C3-C4 34°; C5-C6-S7-H28 8°; C6-C8-C9-C10 -95°; C8-C9-C10-C11 40°; C9-C10-C11-C12 -78°; hydrogen bond N21-H···O14 2.15 Å, 0.00
- 2: C1-C2-C3-C4 25°; C5-C6-S7-H28 -135°; C6-C8-C9-C10 -87°; C8-C9-C10-C11 113°; C9-C10-C11-C12 -147°; hydrogen bond N22-H···O14 2.09 Å, 0.98
- 3: C1-C2-C3-C4 -136°; C5-C6-S7-H28 2°; C6-C8-C9-C10 -103°; C8-C9-C10-C11 32°; C9-C10-C11-C12 -101°; hydrogen bond N22-H···O14 2.12 Å, 1.35
- 4: C1-C2-C3-C4 -36°; C5-C6-S7-H28 -5°; C6-C8-C9-C10 112°; C8-C9-C10-C11 -158°; C9-C10-C11-C12 -16°; hydrogen bond N21-H···O14 1.92 Å, 2.22
- 5: C1-C2-C3-C4 -31°; C5-C6-S7-H28 140°; C6-C8-C9-C10 108°; C8-C9-C10-C11 26°; C9-C10-C11-C12 -74°, 2.50